Enthalpies of homolysis, computed (isolated molecules, 298.15 K, machine-learned potential, ±0.5 kcal/mol)

CSC1CCCCC1N:

bond	radicals formed	enthalpy of homolysis (kcal/mol)
N-H	CSC1CCCCC1[NH] + [H]	100.5
C-H	CSC1CCC[CH]C1N + [H]	99.5
C-H	CSC1C[CH]CCC1N + [H]	99.2
C-H	CSC1CC[CH]CC1N + [H]	99.1
C-H	CSC1[CH]CCCC1N + [H]	98.9
C-H	CS[C]1CCCCC1N + [H]	93.8
C-H	[CH2]SC1CCCCC1N + [H]	93.3
C-H	CSC1CCCC[C]1N + [H]	89.8
C-N	CSC1[CH]CCCC1 + [NH2]	86.9
C-S	C[S] + NC1[CH]CCCC1	73.8
C-S	[CH3] + NC1CCCCC1[S]	72.9

CSC1CCCCC1NC(C)=O:

bond	radicals formed	enthalpy of homolysis (kcal/mol)
N-H	CSC1CCCCC1[N]C(C)=O + [H]	107.4
C-H	CSC1CCC[CH]C1NC(C)=O + [H]	100.2
C-H	CSC1CC[CH]CC1NC(C)=O + [H]	99.1
C-H	CSC1C[CH]CCC1NC(C)=O + [H]	98.8
C-H	[CH2]C(=O)NC1CCCCC1SC + [H]	98.0
C-H	CSC1[CH]CCCC1NC(C)=O + [H]	97.9
C-N	CSC1CCCCC1[NH] + C[C]=O	96.9
C-N	CSC1[CH]CCCC1 + CC([NH])=O	96.8
C-H	[CH2]SC1CCCCC1NC(C)=O + [H]	93.9
C-H	CSC1CCCC[C]1NC(C)=O + [H]	93.9
C-H	CS[C]1CCCCC1NC(C)=O + [H]	93.1
C-C	CSC1CCCCC1N[C]=O + [CH3]	88.4
C-S	C[S] + CC(=O)NC1[CH]CCCC1	73.5
C-S	[CH3] + CC(=O)NC1CCCCC1[S]	72.9

CSC1CCCCC1O:

bond	radicals formed	enthalpy of homolysis (kcal/mol)
O-H	CSC1CCCCC1[O] + [H]	106.9
C-H	CSC1CCC[CH]C1O + [H]	100.2
C-H	CSC1CC[CH]CC1O + [H]	99.7
C-H	CSC1[CH]CCCC1O + [H]	99.4
C-H	CSC1C[CH]CCC1O + [H]	99.1
C-O	CSC1[CH]CCCC1 + [OH]	97.5
C-H	CS[C]1CCCCC1O + [H]	94.4
C-H	[CH2]SC1CCCCC1O + [H]	94.0
C-H	CSC1CCCC[C]1O + [H]	92.6
C-S	C[S] + OC1[CH]CCCC1	75.1
C-S	[CH3] + OC1CCCCC1[S]	73.5

CSC1CCCCC1OC(C)=O:

bond	radicals formed	enthalpy of homolysis (kcal/mol)
C-O	CSC1CCCCC1[O] + C[C]=O	100.2
C-H	CSC1CCC[CH]C1OC(C)=O + [H]	100.2
C-H	CSC1[CH]CCCC1OC(C)=O + [H]	99.7
C-H	CSC1CC[CH]CC1OC(C)=O + [H]	99.3
C-H	[CH2]C(=O)OC1CCCCC1SC + [H]	99.2
C-H	CSC1CCCC[C]1OC(C)=O + [H]	99.2
C-H	CSC1C[CH]CCC1OC(C)=O + [H]	99.0
C-H	[CH2]SC1CCCCC1OC(C)=O + [H]	94.8
C-C	CSC1CCCCC1O[C]=O + [CH3]	94.6
C-H	CS[C]1CCCCC1OC(C)=O + [H]	92.2
C-O	CSC1[CH]CCCC1 + CC([O])=O	90.8
C-S	[CH3] + CC(=O)OC1CCCCC1[S]	74.4
C-S	C[S] + CC(=O)OC1[CH]CCCC1	73.8

CSC1CCCCC1S:

bond	radicals formed	enthalpy of homolysis (kcal/mol)
C-H	CSC1CC[CH]CC1S + [H]	99.2
C-H	CSC1C[CH]CCC1S + [H]	98.8
C-H	CSC1[CH]CCCC1S + [H]	98.6
C-H	CSC1CCC[CH]C1S + [H]	98.5
C-H	[CH2]SC1CCCCC1S + [H]	93.7
C-H	CSC1CCCC[C]1S + [H]	91.5
C-H	CS[C]1CCCCC1S + [H]	90.5
S-H	CSC1CCCCC1[S] + [H]	87.0
C-S	CSC1[CH]CCCC1 + [SH]	74.2
C-S	[CH3] + [S]C1CCCCC1S	72.9
C-S	C[S] + SC1[CH]CCCC1	71.7

CSC1CCCCC1[N+](=O)[O-]:

bond	radicals formed	enthalpy of homolysis (kcal/mol)
C-H	CSC1CCC[CH]C1[N+](=O)[O-] + [H]	100.0
C-H	CSC1CC[CH]CC1[N+](=O)[O-] + [H]	99.4
C-H	CSC1C[CH]CCC1[N+](=O)[O-] + [H]	99.0
C-H	CSC1[CH]CCCC1[N+](=O)[O-] + [H]	98.8
C-H	[CH2]SC1CCCCC1[N+](=O)[O-] + [H]	94.3
C-H	CSC1CCCC[C]1[N+](=O)[O-] + [H]	92.5
C-H	CS[C]1CCCCC1[N+](=O)[O-] + [H]	91.8
C-S	[CH3] + O=[N+]([O-])C1CCCCC1[S]	74.0
C-S	C[S] + O=[N+]([O-])C1[CH]CCCC1	72.2
C-N	CSC1[CH]CCCC1 + O=[N+][O-]	61.9

ClC1CCCCC1C1CC1:

bond	radicals formed	enthalpy of homolysis (kcal/mol)
C-H	ClC1CCCCC1C1[CH]C1 + [H]	108.7
C-H	ClC1CCCCC1[C]1CC1 + [H]	106.7
C-H	ClC1CCC[CH]C1C1CC1 + [H]	99.6
C-H	ClC1C[CH]CCC1C1CC1 + [H]	99.5
C-H	ClC1CC[CH]CC1C1CC1 + [H]	98.9
C-H	ClC1[CH]CCCC1C1CC1 + [H]	98.1
C-H	Cl[C]1CCCCC1C1CC1 + [H]	97.2
C-C	ClC1[CH]CCCC1 + [CH]1CC1	97.2
C-H	ClC1CCCC[C]1C1CC1 + [H]	93.9
C-Cl	[Cl] + [CH]1CCCCC1C1CC1	86.1

ClC1CCCCC1c1ccccc1:

bond	radicals formed	enthalpy of homolysis (kcal/mol)
C-H	ClC1CCCCC1c1cc[c]cc1 + [H]	112.9
C-H	ClC1CCCCC1c1[c]cccc1 + [H]	112.7
C-H	ClC1CCCCC1c1c[c]ccc1 + [H]	112.5
C-C	ClC1[CH]CCCC1 + [c]1ccccc1	100.6
C-H	ClC1CC[CH]CC1c1ccccc1 + [H]	99.8
C-H	ClC1C[CH]CCC1c1ccccc1 + [H]	99.2
C-H	ClC1[CH]CCCC1c1ccccc1 + [H]	99.0
C-H	ClC1CCC[CH]C1c1ccccc1 + [H]	98.9
C-H	Cl[C]1CCCCC1c1ccccc1 + [H]	96.7
C-H	ClC1CCCC[C]1c1ccccc1 + [H]	88.2
C-Cl	[Cl] + [CH]1CCCCC1c1ccccc1	85.6